**Calculated vibrations (gas phase, harmonic)**

CC(C)(C)[C@H]1C[C@@H](Cl)CO1, C8H15ClO

Harmonic vibrations (cm^-1): 44, 74, 160, 208, 213, 252, 258, 283, 311, 348, 359, 365, 388, 459, 527, 621, 686, 751, 780, 858, 933, 953, 954, 964, 965, 996, 1017, 1027, 1064, 1071, 1113, 1126, 1189, 1238, 1252, 1262, 1273, 1303, 1312, 1322, 1354, 1389, 1396, 1402, 1406, 1433, 1481, 1491, 1493, 1496, 1506, 1513, 1514, 1528, 2966, 2975, 3026, 3030, 3038, 3078, 3098, 3102, 3106, 3110, 3126, 3129, 3133, 3139, 3144
Zero-point energy: 579.5 kJ/mol
Entropy at 298.15 K (vibrations below 60 cm^-1 counted as 60): 424.3 J/(mol K)
Rotational constants (GHz): 1.957, 0.751, 0.698

CC(C)(C)[C@H]1C[C@H](F)CO1, C8H15FO

Harmonic vibrations (cm^-1): 44, 81, 98, 182, 218, 249, 263, 284, 317, 338, 382, 402, 426, 462, 538, 610, 764, 805, 861, 882, 923, 953, 954, 964, 982, 997, 1009, 1040, 1062, 1094, 1129, 1141, 1200, 1236, 1260, 1267, 1288, 1316, 1333, 1361, 1372, 1397, 1400, 1405, 1411, 1432, 1474, 1487, 1494, 1497, 1511, 1513, 1513, 1530, 2980, 3026, 3029, 3036, 3047, 3072, 3094, 3098, 3103, 3104, 3109, 3113, 3124, 3127, 3143
Zero-point energy: 582.3 kJ/mol
Entropy at 298.15 K (vibrations below 60 cm^-1 counted as 60): 422.4 J/(mol K)
Rotational constants (GHz): 2.390, 0.865, 0.796

CC(C)(C)[C@H]1C[C@@H](F)CO1, C8H15FO

Harmonic vibrations (cm^-1): 29, 75, 172, 207, 219, 251, 258, 289, 318, 348, 380, 394, 424, 462, 530, 654, 760, 798, 843, 883, 931, 953, 954, 964, 987, 995, 1028, 1035, 1063, 1088, 1120, 1134, 1199, 1252, 1260, 1273, 1289, 1313, 1328, 1357, 1383, 1394, 1397, 1403, 1406, 1432, 1477, 1490, 1493, 1494, 1501, 1513, 1513, 1528, 2965, 2987, 3025, 3031, 3039, 3083, 3098, 3102, 3106, 3107, 3110, 3128, 3131, 3134, 3141
Zero-point energy: 582.7 kJ/mol
Entropy at 298.15 K (vibrations below 60 cm^-1 counted as 60): 416.8 J/(mol K)
Rotational constants (GHz): 2.278, 0.931, 0.868

CC(C)(C)[C@H]1C[C@@H](N)CO1, C8H17NO

Harmonic vibrations (cm^-1): 64, 92, 174, 213, 224, 251, 269, 280, 299, 320, 349, 382, 404, 430, 462, 528, 659, 751, 774, 840, 861, 918, 932, 952, 954, 964, 984, 995, 1022, 1039, 1056, 1084, 1112, 1144, 1166, 1215, 1251, 1266, 1283, 1302, 1312, 1318, 1349, 1383, 1390, 1401, 1404, 1421, 1430, 1484, 1493, 1498, 1498, 1509, 1513, 1517, 1531, 1661, 2966, 2978, 3025, 3028, 3033, 3075, 3087, 3097, 3101, 3104, 3109, 3109, 3116, 3127, 3132, 3483, 3570
Zero-point energy: 649.1 kJ/mol
Entropy at 298.15 K (vibrations below 60 cm^-1 counted as 60): 420.2 J/(mol K)
Rotational constants (GHz): 2.252, 0.949, 0.887

CC(C)(C)[C@H]1CO[C@H](Br)C1, C8H15BrO

Harmonic vibrations (cm^-1): 26, 71, 115, 163, 219, 251, 265, 281, 315, 319, 346, 376, 383, 452, 503, 555, 627, 760, 797, 867, 934, 949, 951, 961, 964, 976, 1012, 1026, 1038, 1073, 1115, 1144, 1185, 1229, 1245, 1264, 1267, 1294, 1313, 1332, 1348, 1376, 1402, 1407, 1410, 1434, 1482, 1488, 1492, 1495, 1511, 1516, 1524, 1530, 3025, 3027, 3036, 3049, 3061, 3068, 3101, 3103, 3104, 3105, 3110, 3114, 3131, 3149, 3171
Zero-point energy: 578.6 kJ/mol
Entropy at 298.15 K (vibrations below 60 cm^-1 counted as 60): 437.3 J/(mol K)
Rotational constants (GHz): 2.029, 0.463, 0.444

CC(C)(C)[C@H]1CO[C@@H](C#N)C1, C9H15NO

Harmonic vibrations (cm^-1): 51, 72, 137, 178, 211, 228, 262, 274, 300, 311, 321, 359, 380, 447, 471, 518, 572, 609, 762, 768, 819, 871, 950, 950, 958, 964, 980, 1000, 1021, 1026, 1044, 1093, 1113, 1129, 1198, 1243, 1257, 1265, 1278, 1298, 1325, 1346, 1355, 1369, 1402, 1404, 1409, 1436, 1487, 1488, 1491, 1501, 1515, 1518, 1523, 1527, 2283, 3023, 3026, 3030, 3040, 3045, 3088, 3098, 3102, 3104, 3105, 3110, 3114, 3121, 3138, 3141
Zero-point energy: 600.2 kJ/mol
Entropy at 298.15 K (vibrations below 60 cm^-1 counted as 60): 433.7 J/(mol K)
Rotational constants (GHz): 1.779, 0.811, 0.736